# Calculated geometry (gas phase, Å, at the energy minimum)

19
C7H7N3O2
C 0.24 3.78 -0.07
O -0.38 -4.84 -0.29
H -0.48 -2.63 -1.69
O -0.14 2.10 -1.73
H 0.38 1.70 1.37
H -0.33 -0.08 -1.82
N 0.18 1.41 0.42
C 0.06 0.03 0.30
H -0.74 4.20 0.10
C -0.17 -4.07 0.61
H 0.81 3.84 0.86
C -0.29 -2.01 -0.83
H 0.00 -4.40 1.65
C 0.08 2.36 -0.56
N 0.22 -0.59 1.47
C -0.21 -0.64 -0.90
C -0.10 -2.60 0.42
N 0.14 -1.91 1.53
H 0.74 4.35 -0.84
SMILES: CC(=O)Nc1ccc(C=O)nn1